Deprotonation enthalpies of CCC1CCC(C(=O)O)CC1 (calculated, gas phase, 298.15 K, machine-learned potential, ±0.02 eV)

ion formed: atom, deprotonation enthalpy (eV)
CCC1CCC(C(=O)[O-])CC1: O, 14.917
CCC1CC[C-](C(=O)O)CC1: C, 15.967